Conformers of C=C[C@@H]1[C@@H]2[C@H](CC[C@H]2C=C)C[C@@H]1[C@](C)(F)c1ccccc1 (calculated, gas phase, atoms numbered as in the SMILES, hydrogens last, from a machine-learned potential, ±0.1 kcal/mol):

conformer,shape,relative energy (kcal/mol)
1,C1-C2-C3-C4 -118°; C7-C8-C9-C10 -118°; C11-C12-C13-C14 54°; C12-C13-C16-C17 133°,0.00
2,C1-C2-C3-C4 -119°; C7-C8-C9-C10 -10°; C11-C12-C13-C14 53°; C12-C13-C16-C17 -48°,0.68
3,C1-C2-C3-C4 12°; C7-C8-C9-C10 -117°; C11-C12-C13-C14 53°; C12-C13-C16-C17 -52°,1.87